Tautomers, computed (isolated molecules, 298.15 K, ±0.4 kcal/mol)

{"tautomer_a": "FC(F)c1nc[nH]n1", "tautomer_b": "FC(F)c1nnc[nH]1", "delta_h_a_to_b_kcal_per_mol": 4.0, "delta_g_a_to_b_kcal_per_mol": 3.8, "b_at_equilibrium": "<1"}
{"tautomer_a": "FC(F)c1nc[nH]n1", "tautomer_b": "FC(F)c1ncn[nH]1", "delta_h_a_to_b_kcal_per_mol": -0.7, "delta_g_a_to_b_kcal_per_mol": -0.8, "b_at_equilibrium": 79}